# Conformers of C[S@@](=O)/C=C/C=C/C=C\CC(=O)O (calculated, gas phase, atoms numbered as in the SMILES, hydrogens last, machine-learned potential, ±0.4 kJ/mol)

{"conformer": "1", "shape": "C1-S2-C4-C5 -119°; C4-C5-C6-C7 -179°; C6-C7-C8-C9 180°; C8-C9-C10-C11 -148°; C9-C10-C11-O12 -7°", "delta_e_kj_per_mol": 0.0}
{"conformer": "2", "shape": "C1-S2-C4-C5 -117°; C4-C5-C6-C7 -179°; C6-C7-C8-C9 -180°; C8-C9-C10-C11 141°; C9-C10-C11-O12 10°", "delta_e_kj_per_mol": 0.0}
{"conformer": "3", "shape": "C1-S2-C4-C5 -118°; C4-C5-C6-C7 -179°; C6-C7-C8-C9 179°; C8-C9-C10-C11 114°; C9-C10-C11-O12 -121°", "delta_e_kj_per_mol": 2.1}
{"conformer": "4", "shape": "C1-S2-C4-C5 121°; C4-C5-C6-C7 179°; C6-C7-C8-C9 180°; C8-C9-C10-C11 -145°; C9-C10-C11-O12 -8°", "delta_e_kj_per_mol": 6.7}
{"conformer": "5", "shape": "C1-S2-C4-C5 119°; C4-C5-C6-C7 178°; C6-C7-C8-C9 179°; C8-C9-C10-C11 80°; C9-C10-C11-O12 -101°", "delta_e_kj_per_mol": 7.5}